## Enthalpies of isomers (calculated, gas phase, 298.15 K, ±0.3 kcal/mol)

### C13H18N2S3

isomer: ΔH relative to the lowest isomer listed (kcal/mol)
c1cnc(CS[C@@H]2C[C@H]3CCS[C@@H]3CCS2)cn1: 0.0
c1cnc(CS[C@@H]2C[C@@H]3CCS[C@@H]3CCS2)cn1: 3.1
c1cnc(CS[C@@H]2C[C@H]3CCS[C@H]3CCS2)cn1: 2.7
c1cnc(CS[C@@H]2C[C@@H]3CCS[C@H]3CCS2)cn1: 1.5

### C18H26ClNO2

CCOc1ccccc1[C@@H](C)[C@]1(C(C)=O)CCN[C@H](Cl)CC1: 4.0
CCOc1ccccc1[C@@H](C)[C@]1(C(C)=O)CCN[C@@H](Cl)CC1: 1.5
CCOc1ccccc1[C@@H](C)[C@@]1(C(C)=O)CCN[C@@H](Cl)CC1: 0.0
CCOc1ccccc1[C@@H](C)[C@@]1(C(C)=O)CCN[C@H](Cl)CC1: 2.9

### C12H19N3O

C#C[C@@]1(N)CC[C@@H](NC(=O)[C@H]2CCCN2)C1: 0.5
C#C[C@@]1(N)CC[C@@H](NC(=O)[C@@H]2CCCN2)C1: 1.3
C#C[C@@]1(N)CC[C@H](NC(=O)[C@H]2CCCN2)C1: 1.2
C#C[C@@]1(N)CC[C@H](NC(=O)[C@@H]2CCCN2)C1: 0.0